Acidities (computed, gas phase, 298.15 K, machine-learned potential, ±2 kJ/mol)

**CC(=O)Oc1ncc(C(N)=O)cn1**

ion formed: atom, deprotonation enthalpy (kJ/mol)
CC(=O)Oc1ncc(C([NH-])=O)cn1: N, 1428.7

**CC(=O)Oc1ncc(C2CC2)cn1**

[CH2-]C(=O)Oc1ncc(C2CC2)cn1: C, 1518.5